A distorted molecule, calculated positions (Å) and forces (eV/Å, ±0.009). Atoms in the order of the SMILES, hydrogens last

FC[C@@H]1CCC=C[C@@H]1c1ccc(F)cc1:

Energy above the relaxed shape: 1.04 eV

Positions:
F1 2.51 -0.38 -1.80
C2 1.17 -0.76 -1.89
C3 0.71 -1.37 -0.60
C4 -0.73 -1.85 -0.72
C5 -1.12 -2.68 0.50
C6 -0.64 -2.06 1.78
C7 0.24 -1.06 1.83
C8 0.65 -0.45 0.58
C9 0.34 0.97 0.37
C10 1.20 1.95 -0.13
C11 0.74 3.24 -0.40
C12 -0.58 3.54 -0.15
F13 -1.03 4.78 -0.40
C14 -1.46 2.60 0.36
C15 -0.99 1.32 0.62
H16 1.10 -1.48 -2.71
H17 0.59 0.13 -2.15
H18 1.34 -2.24 -0.40
H19 -0.86 -2.44 -1.63
H20 -1.40 -0.99 -0.80
H21 -2.20 -2.82 0.54
H22 -0.70 -3.69 0.41
H23 -1.03 -2.46 2.70
H24 0.51 -0.64 2.79
H25 1.94 -0.33 0.81
H26 2.23 1.71 -0.33
H27 1.40 4.01 -0.79
H28 -2.49 2.87 0.55
H29 -1.66 0.58 1.04

Forces:
F1 -0.04 -0.01 -0.03
C2 0.04 0.16 0.12
C3 -1.39 -0.56 -0.72
C4 -0.22 -0.57 -0.63
C5 -0.01 0.11 0.02
C6 -0.16 -0.37 0.50
C7 -1.77 -0.57 0.35
C8 8.20 1.12 1.11
C9 -1.76 0.53 -0.28
C10 0.23 -0.25 0.00
C11 0.00 -0.06 0.06
C12 -0.05 0.02 0.01
F13 0.01 -0.02 0.00
C14 -0.08 0.01 0.08
C15 -0.19 0.68 -0.06
H16 -0.01 -0.02 0.04
H17 0.01 -0.02 -0.01
H18 0.00 0.20 0.25
H19 -0.14 -0.06 -0.02
H20 0.02 0.02 -0.02
H21 -0.01 0.00 -0.01
H22 0.00 0.02 0.01
H23 0.10 -0.18 -0.01
H24 0.12 0.15 -0.23
H25 -2.90 -0.27 -0.49
H26 0.00 -0.03 -0.01
H27 0.00 -0.03 0.02
H28 -0.01 0.02 0.00
H29 0.00 -0.01 -0.03